Conformers (computed, isolated molecules, atoms numbered as in the SMILES, hydrogens last, machine-learned potential, ±0.004 eV):

COC(=O)[C@H]1C[C@H](C(N)=O)[C@@H](C(C)=O)[C@@](C)(C(=O)O)C1

conformer: shape | ΔE (eV)
- 1: C1-O2-C3-O4 -1°; O2-C3-C5-C6 -179°; C6-C7-C8-N9 17°; C7-C8-N9-H28 8°; C7-C11-C12-C13 -90°; C3 on C5 equatorial; C8 on C7 axial; C12 on C11 axial; C16 on C15 axial; C17 on C15 equatorial | 0.000
- 2: C1-O2-C3-O4 0°; O2-C3-C5-C6 -122°; C6-C7-C8-N9 15°; C7-C8-N9-H28 175°; C7-C11-C12-C13 -92°; C3 on C5 equatorial; C8 on C7 axial; C12 on C11 axial; C16 on C15 axial; C17 on C15 equatorial | 0.004
- 3: C1-O2-C3-O4 2°; O2-C3-C5-C6 -40°; C6-C7-C8-N9 96°; C7-C8-N9-H28 -177°; C7-C11-C12-C13 -110° | 0.155
- 4: C1-O2-C3-O4 0°; O2-C3-C5-C6 -38°; C6-C7-C8-N9 78°; C7-C8-N9-H28 179°; C7-C11-C12-C13 -125° | 0.180
- 5: C1-O2-C3-O4 0°; O2-C3-C5-C6 -15°; C6-C7-C8-N9 85°; C7-C8-N9-H28 9°; C7-C11-C12-C13 -121° | 0.182

COC(=O)[C@H]1C[C@H](C(N)=O)[C@@H](C(N)=O)N1

- 1: C1-O2-C3-O4 -1°; O2-C3-C5-C6 47°; C6-C7-C8-N9 179°; C7-C8-N9-H23 11°; C7-C11-C12-N13 110°; hydrogen bond N9-H···O14 2.04 Å | 0.000
- 2: C1-O2-C3-O4 1°; O2-C3-C5-C6 87°; C6-C7-C8-N9 172°; C7-C8-N9-H23 8°; C7-C11-C12-N13 151°; hydrogen bond N9-H···O14 2.00 Å | 0.006
- 3: C1-O2-C3-O4 -9°; O2-C3-C5-C6 180°; C6-C7-C8-N9 22°; C7-C8-N9-H23 176°; C7-C11-C12-N13 -68°; hydrogen bond N13-H···O10 2.03 Å | 0.006
- 4: C1-O2-C3-O4 -1°; O2-C3-C5-C6 -171°; C6-C7-C8-N9 178°; C7-C8-N9-H23 174°; C7-C11-C12-N13 110°; hydrogen bond N9-H···O14 2.04 Å | 0.017
- 5: C1-O2-C3-O4 0°; O2-C3-C5-C6 71°; C6-C7-C8-N9 65°; C7-C8-N9-H23 0°; C7-C11-C12-N13 -80°; hydrogen bond N13-H···O10 2.07 Å; hydrogen bond N15-H···O4 2.27 Å; hydrogen bond N15-H···O14 2.17 Å | 0.135